# Enthalpies of isomers (calculated, isolated molecules, 298.15 K)

## C5H10OSi (±0.17 kcal/mol)

| isomer | relative enthalpy (kcal/mol) |
| --- | --- |
| C/C(=C/[SiH3])[C@@H]1CO1 | 0.0 |
| C/C(=C\[SiH3])[C@@H]1CO1 | 1.0 |

## C7H15NO2 (±0.5 kcal/mol)

| isomer | relative enthalpy (kcal/mol) |
| --- | --- |
| N[C@@](O)(CO)CC1CCC1 | 25.5 |
| CC(=O)NCCCCCO | 0.0 |
| C=CCC(O)(O)CN(C)C | 27.3 |
| C[C@@H](O)CC(=O)CN(C)C | 21.7 |

## C20H21NO2 (±1 kcal/mol)

| isomer | relative enthalpy (kcal/mol) |
| --- | --- |
| CO[C@@]1(C#Cc2cccc3ccncc23)C[C@@H]2CCCC[C@@H]2O1 | 31.0 |
| COc1cc(CCO)cc(CNc2cccc3ccccc23)c1 | 0.0 |

## C12H11N3O2 (±0.3 kcal/mol)

| isomer | relative enthalpy (kcal/mol) |
| --- | --- |
| ONc1ccc(/N=C(/O)c2cccnc2)cc1 | 1.8 |
| ONc1ccc(/N=C(\O)c2cccnc2)cc1 | 0.0 |

## C7H4F3NO (±0.5 kcal/mol)

| isomer | relative enthalpy (kcal/mol) |
| --- | --- |
| O=C(F)c1cccnc1C(F)F | 0.0 |
| O=Cc1ncccc1C(F)(F)F | 5.2 |

## C18H25N3O (±0.3 kcal/mol)

| isomer | relative enthalpy (kcal/mol) |
| --- | --- |
| O=C(Nc1cccnn1)[C@@H]1CC[C@@]23CCCC[C@H]2CC[C@@H]3C1 | 20.3 |
| O=C(Nc1cccnn1)[C@@H]1CC[C@@]23CCCC[C@H]2CC[C@H]3C1 | 1.2 |
| O=C(Nc1cccnn1)[C@@H]1CC[C@]23CCCC[C@@H]2CC[C@@H]3C1 | 3.3 |
| O=C(Nc1cccnn1)[C@@H]1CC[C@@]23CCCC[C@@H]2CC[C@H]3C1 | 0.0 |

## C8H10O6 (±0.2 kcal/mol)

| isomer | relative enthalpy (kcal/mol) |
| --- | --- |
| COC(=O)[C@@H]1C[C@@H](OC(C)=O)C(=O)O1 | 0.0 |
| COC(=O)[C@@H]1C[C@H](OC(C)=O)C(=O)O1 | 0.9 |

## C7H13N5 (±0.5 kcal/mol)

| isomer | relative enthalpy (kcal/mol) |
| --- | --- |
| CC(C)c1cnnc(NN)c1N | 22.6 |
| Cc1cc(N(C)C)nc(NN)n1 | 0.0 |